Vibrations, computed (isolated molecules, harmonic)

COc1c(C(C)C)ccnc1NC(=O)Cc1nc(O)ns1, C13H16N4O3S:

Harmonic vibrations (cm^-1): 16, 20, 36, 49, 65, 84, 89, 112, 121, 163, 184, 196, 213, 230, 245, 252, 256, 271, 287, 306, 314, 386, 418, 425, 431, 447, 485, 520, 547, 555, 588, 608, 613, 641, 657, 668, 701, 751, 774, 810, 819, 835, 845, 855, 879, 914, 938, 957, 976, 981, 1016, 1037, 1051, 1078, 1124, 1140, 1142, 1190, 1192, 1204, 1213, 1231, 1239, 1262, 1301, 1337, 1351, 1363, 1375, 1388, 1404, 1406, 1408, 1425, 1448, 1484, 1492, 1497, 1500, 1506, 1506, 1510, 1515, 1520, 1535, 1616, 1619, 1650, 1757, 3018, 3034, 3036, 3073, 3078, 3090, 3109, 3114, 3117, 3121, 3136, 3153, 3179, 3201, 3595, 3824
Zero-point energy: 182.2 kcal/mol
Entropy at 298.15 K (vibrations below 60 cm^-1 counted as 60): 618.3 J/(mol K)
Rotational constants (GHz): 0.411, 0.224, 0.196

COc1c(NN)c(OC(F)(F)F)c(C)c2n[nH]nc12, C9H10F3N5O2:

Harmonic vibrations (cm^-1): 31, 36, 61, 75, 94, 126, 148, 157, 171, 196, 218, 242, 246, 260, 270, 298, 327, 348, 382, 417, 426, 472, 497, 514, 548, 605, 609, 629, 631, 667, 700, 713, 739, 757, 789, 808, 878, 955, 981, 996, 1033, 1046, 1064, 1121, 1151, 1178, 1184, 1190, 1204, 1211, 1238, 1252, 1271, 1300, 1325, 1347, 1367, 1377, 1423, 1458, 1481, 1494, 1501, 1504, 1505, 1513, 1518, 1571, 1632, 1666, 1691, 3048, 3054, 3120, 3137, 3156, 3165, 3443, 3573, 3616, 3658
Zero-point energy: 132.7 kcal/mol
Entropy at 298.15 K (vibrations below 60 cm^-1 counted as 60): 556.2 J/(mol K)
Rotational constants (GHz): 0.581, 0.316, 0.220

C=C(C)CC(=O)[C@H](O)[S@@](C)=O, C7H12O3S:

Harmonic vibrations (cm^-1): 24, 42, 56, 101, 126, 163, 189, 206, 238, 266, 292, 341, 367, 381, 407, 430, 491, 563, 586, 654, 705, 748, 791, 849, 869, 941, 951, 956, 975, 1001, 1040, 1072, 1096, 1120, 1163, 1195, 1250, 1291, 1327, 1328, 1336, 1420, 1435, 1454, 1460, 1469, 1471, 1489, 1501, 1702, 1754, 3028, 3048, 3054, 3064, 3088, 3121, 3132, 3140, 3155, 3172, 3234, 3650
Zero-point energy: 115.8 kcal/mol
Entropy at 298.15 K (vibrations below 60 cm^-1 counted as 60): 473.5 J/(mol K)
Rotational constants (GHz): 1.406, 0.682, 0.557

C=C(C)[C@H]1C(=O)NC(=O)[C@H]1CC#N, C9H10N2O2:

Harmonic vibrations (cm^-1): 49, 67, 84, 115, 138, 162, 194, 225, 237, 318, 358, 371, 393, 450, 496, 505, 608, 612, 641, 646, 702, 732, 758, 816, 882, 924, 938, 940, 963, 989, 1032, 1066, 1075, 1148, 1183, 1221, 1242, 1282, 1303, 1305, 1337, 1358, 1372, 1396, 1423, 1459, 1475, 1494, 1504, 1704, 1805, 1847, 2300, 3025, 3048, 3078, 3083, 3113, 3127, 3134, 3150, 3242, 3622
Zero-point energy: 113.3 kcal/mol
Entropy at 298.15 K (vibrations below 60 cm^-1 counted as 60): 460.4 J/(mol K)
Rotational constants (GHz): 1.048, 0.742, 0.545

C#CC/C=C\C(=C)C=C, C9H10:

Harmonic vibrations (cm^-1): 42, 54, 123, 152, 206, 245, 320, 336, 382, 450, 514, 563, 599, 645, 648, 693, 779, 786, 841, 924, 930, 934, 962, 972, 1001, 1018, 1059, 1063, 1220, 1275, 1306, 1323, 1330, 1418, 1451, 1470, 1476, 1637, 1682, 1698, 2174, 3048, 3100, 3144, 3150, 3152, 3161, 3175, 3240, 3246, 3466
Zero-point energy: 98.0 kcal/mol
Entropy at 298.15 K (vibrations below 60 cm^-1 counted as 60): 404.7 J/(mol K)
Rotational constants (GHz): 3.943, 0.841, 0.745